**Calculated bond strengths (isolated molecules, 298.15 K, ±0.5 kcal/mol)**

NCNC(=O)NCCc1ccccc1:

bond	radicals formed	bond dissociation enthalpy (kcal/mol)
C-H	NCNC(=O)NCCc1cc[c]cc1 + [H]	112.9
C-H	NCNC(=O)NCCc1[c]cccc1 + [H]	112.6
C-H	NCNC(=O)NCCc1c[c]ccc1 + [H]	112.5
C-C	[CH2]CNC(=O)NCN + [c]1ccccc1	105.5
N-H	NCNC(=O)[N]CCc1ccccc1 + [H]	103.6
N-H	NC[N]C(=O)NCCc1ccccc1 + [H]	103.4
N-H	[NH]CNC(=O)NCCc1ccccc1 + [H]	102.7
C-N	NCN[C]=O + [NH]CCc1ccccc1	96.0
C-H	NCNC(=O)N[CH]Cc1ccccc1 + [H]	95.5
C-N	[NH]CN + O=[C]NCCc1ccccc1	95.3
C-N	[NH]C(=O)NCN + [CH2]Cc1ccccc1	93.1
C-H	N[CH]NC(=O)NCCc1ccccc1 + [H]	91.8
C-H	NCNC(=O)NC[CH]c1ccccc1 + [H]	90.7
C-N	[CH2]N + [NH]C(=O)NCCc1ccccc1	87.8
C-N	[NH2] + [CH2]NC(=O)NCCc1ccccc1	83.6
C-C	[CH2]NC(=O)NCN + [CH2]c1ccccc1	73.4

NCNC(=O)NCS:

bond	radicals formed	bond dissociation enthalpy (kcal/mol)
N-H	NC[N]C(=O)NCS + [H]	103.1
N-H	[NH]CNC(=O)NCS + [H]	101.5
N-H	NCNC(=O)[N]CS + [H]	101.2
C-N	[NH]CN + O=[C]NCS	95.8
C-N	NCN[C]=O + [NH]CS	94.3
C-H	N[CH]NC(=O)NCS + [H]	92.5
C-H	NCNC(=O)N[CH]S + [H]	92.2
S-H	NCNC(=O)NC[S] + [H]	87.9
C-N	[CH2]N + [NH]C(=O)NCS	87.7
C-N	[NH]C(=O)NCN + [CH2]S	85.3
C-N	[NH2] + [CH2]NC(=O)NCS	83.0
C-S	[CH2]NC(=O)NCN + [SH]	69.5

O=C(NCBr)NCBr:

bond	radicals formed	bond dissociation enthalpy (kcal/mol)
N-H	O=C([N]CBr)NCBr + [H]	104.8
C-H	O=C(N[CH]Br)NCBr + [H]	97.4
C-N	O=[C]NCBr + [NH]CBr	96.7
C-N	[NH]C(=O)NCBr + [CH2]Br	92.6
C-Br	[CH2]NC(=O)NCBr + [Br]	65.7

O=C(NCBr)NCC(F)(F)F:

bond	radicals formed	bond dissociation enthalpy (kcal/mol)
C-F	O=C(NCBr)NC[C](F)F + [F]	127.7
N-H	O=C([N]CBr)NCC(F)(F)F + [H]	104.4
N-H	O=C([N]CC(F)(F)F)NCBr + [H]	104.2
C-N	O=[C]NCBr + [NH]CC(F)(F)F	97.0
C-H	O=C(N[CH]Br)NCC(F)(F)F + [H]	96.9
C-N	O=[C]NCC(F)(F)F + [NH]CBr	95.9
C-H	O=C(N[CH]C(F)(F)F)NCBr + [H]	95.3
C-C	[CH2]NC(=O)NCBr + F[C](F)F	93.5
C-N	[NH]C(=O)NCBr + [CH2]C(F)(F)F	93.2
C-N	[NH]C(=O)NCC(F)(F)F + [CH2]Br	92.3
C-Br	[CH2]NC(=O)NCC(F)(F)F + [Br]	65.6

O=C(NCBr)NCC1CC1:

bond	radicals formed	bond dissociation enthalpy (kcal/mol)
C-H	O=C(NCBr)NCC1[CH]C1 + [H]	108.9
C-H	O=C(NCBr)NC[C]1CC1 + [H]	107.6
N-H	O=C([N]CBr)NCC1CC1 + [H]	104.0
N-H	O=C([N]CC1CC1)NCBr + [H]	103.7
C-N	O=[C]NCBr + [NH]CC1CC1	97.1
C-H	O=C(N[CH]Br)NCC1CC1 + [H]	96.9
C-N	O=[C]NCC1CC1 + [NH]CBr	95.1
C-C	[CH2]NC(=O)NCBr + [CH]1CC1	93.9
C-H	O=C(N[CH]C1CC1)NCBr + [H]	93.7
C-N	[NH]C(=O)NCC1CC1 + [CH2]Br	91.8
C-N	[NH]C(=O)NCBr + [CH2]C1CC1	90.4
C-Br	[CH2]NC(=O)NCC1CC1 + [Br]	66.1

O=C(NCBr)NCCO:

bond	radicals formed	bond dissociation enthalpy (kcal/mol)
O-H	[O]CCNC(=O)NCBr + [H]	105.5
N-H	O=C([N]CBr)NCCO + [H]	104.6
N-H	O=C([N]CCO)NCBr + [H]	103.9
C-N	O=[C]NCBr + [NH]CCO	96.4
C-O	[CH2]CNC(=O)NCBr + [OH]	96.3
C-H	O=C(N[CH]Br)NCCO + [H]	96.3
C-N	O=[C]NCCO + [NH]CBr	95.3
C-N	[NH]C(=O)NCBr + [CH2]CO	94.2
C-H	O=C(N[CH]CO)NCBr + [H]	93.7
C-N	[NH]C(=O)NCCO + [CH2]Br	92.0
C-H	O=C(NCBr)NC[CH]O + [H]	92.0
C-C	[CH2]NC(=O)NCBr + [CH2]O	82.8
C-Br	[CH2]NC(=O)NCCO + [Br]	65.2

O=C(NCBr)NCCc1ccccc1:

bond	radicals formed	bond dissociation enthalpy (kcal/mol)
C-H	O=C(NCBr)NCCc1cc[c]cc1 + [H]	112.9
C-H	O=C(NCBr)NCCc1c[c]ccc1 + [H]	112.5
C-H	O=C(NCBr)NCCc1[c]cccc1 + [H]	112.2
C-C	[CH2]CNC(=O)NCBr + [c]1ccccc1	105.3
N-H	O=C([N]CCc1ccccc1)NCBr + [H]	104.3
N-H	O=C([N]CBr)NCCc1ccccc1 + [H]	103.6
C-N	O=[C]NCBr + [NH]CCc1ccccc1	98.5
C-H	O=C(N[CH]Br)NCCc1ccccc1 + [H]	96.6
C-N	O=[C]NCCc1ccccc1 + [NH]CBr	95.8
C-N	[NH]C(=O)NCBr + [CH2]Cc1ccccc1	94.9
C-H	O=C(N[CH]Cc1ccccc1)NCBr + [H]	94.6
C-N	[NH]C(=O)NCCc1ccccc1 + [CH2]Br	92.2
C-H	O=C(NCBr)NC[CH]c1ccccc1 + [H]	90.7
C-C	[CH2]NC(=O)NCBr + [CH2]c1ccccc1	74.2
C-Br	[CH2]NC(=O)NCCc1ccccc1 + [Br]	66.0

O=C(NCC1CC1)NCC1CC1:

bond	radicals formed	bond dissociation enthalpy (kcal/mol)
C-H	O=C(NCC1[CH]C1)NCC1CC1 + [H]	109.0
C-H	O=C(NC[C]1CC1)NCC1CC1 + [H]	106.7
N-H	O=C([N]CC1CC1)NCC1CC1 + [H]	101.2
C-N	O=[C]NCC1CC1 + [NH]CC1CC1	93.0
C-C	[CH2]NC(=O)NCC1CC1 + [CH]1CC1	91.9
C-H	O=C(N[CH]C1CC1)NCC1CC1 + [H]	91.9
C-N	[NH]C(=O)NCC1CC1 + [CH2]C1CC1	87.1